Bond dissociation enthalpies (calculated, gas phase, 298.15 K, from a machine-learned potential, ±0.03 eV)

C=Cc1cccc2cc(C)ccc12:

bond: radicals formed; bond dissociation enthalpy (eV)
- C-C: [CH]=C (vinyl radical) + Cc1ccc2[c]cccc2c1; 4.977
- C-C: C=Cc1cccc2c[c]ccc12 + [CH3] (methyl radical); 4.500
- C-H: [CH]=Cc1cccc2cc(C)ccc12 + [H] (hydrogen atom); 4.853
- C-H: C=[C]c1cccc2cc(C)ccc12 + [H] (hydrogen atom); 4.300
- C-H: C=Cc1[c]ccc2cc(C)ccc12 + [H] (hydrogen atom); 4.888
- C-H: C=Cc1c[c]cc2cc(C)ccc12 + [H] (hydrogen atom); 4.884
- C-H: C=Cc1cc[c]c2cc(C)ccc12 + [H] (hydrogen atom); 4.908
- C-H: C=Cc1cccc2[c]c(C)ccc12 + [H] (hydrogen atom); 4.901
- C-H: [CH2]c1ccc2c(C=C)cccc2c1 + [H] (hydrogen atom); 3.858
- C-H: C=Cc1cccc2cc(C)[c]cc12 + [H] (hydrogen atom); 4.875
- C-H: C=Cc1cccc2cc(C)c[c]c12 + [H] (hydrogen atom); 4.837

C=Cc1ccccc1CCc1cnc2nsnc2c1:

- C-C: [CH]=C (vinyl radical) + [c]1ccccc1CCc1cnc2nsnc2c1; 5.021
- C-C: C=Cc1[c]cccc1 + [CH2]Cc1cnc2nsnc2c1; 4.507
- C-C: [CH2]c1ccccc1C=C + [CH2]c1cnc2nsnc2c1; 2.877
- C-C: [CH2]Cc1ccccc1C=C + [c]1cnc2nsnc2c1; 4.634
- C-H: [CH]=Cc1ccccc1CCc1cnc2nsnc2c1 + [H] (hydrogen atom); 4.852
- C-H: C=[C]c1ccccc1CCc1cnc2nsnc2c1 + [H] (hydrogen atom); 4.432
- C-H: C=Cc1[c]cccc1CCc1cnc2nsnc2c1 + [H] (hydrogen atom); 4.885
- C-H: C=Cc1c[c]ccc1CCc1cnc2nsnc2c1 + [H] (hydrogen atom); 4.885
- C-H: C=Cc1cc[c]cc1CCc1cnc2nsnc2c1 + [H] (hydrogen atom); 4.895
- C-H: C=Cc1ccc[c]c1CCc1cnc2nsnc2c1 + [H] (hydrogen atom); 4.868
- C-H: C=Cc1ccccc1[CH]Cc1cnc2nsnc2c1 + [H] (hydrogen atom); 3.917
- C-H: C=Cc1ccccc1C[CH]c1cnc2nsnc2c1 + [H] (hydrogen atom); 3.864
- C-H: C=Cc1ccccc1CCc1[c]nc2nsnc2c1 + [H] (hydrogen atom); 4.619
- C-H: C=Cc1ccccc1CCc1[c]c2nsnc2nc1 + [H] (hydrogen atom); 4.926

C=Cc1ccn(CNCOC2NCC(S)N2)c1:

- C-C: [CH]=C (vinyl radical) + SC1CNC(OCNCn2c[c]cc2)N1; 5.363
- C-N: C=CC1=C[N]C=C1 + [CH2]NCOC1NCC(S)N1; 3.224
- C-N: [CH2]n1ccc(C=C)c1 + [NH]COC1NCC(S)N1; 3.595
- C-N: C=Cc1ccn(C[NH])c1 + [CH2]OC1NCC(S)N1; 3.900
- C-O: [CH2]NCn1ccc(C=C)c1 + [O]C1NCC(S)N1; 3.762
- C-O: C=Cc1ccn(CNC[O])c1 + SC1CN[CH]N1; 3.874
- C-S: C=Cc1ccn(CNCOC2N[CH]CN2)c1 + [SH] (sulfanyl radical); 3.061
- C-H: [CH]=Cc1ccn(CNCOC2NCC(S)N2)c1 + [H] (hydrogen atom); 4.872
- C-H: C=[C]c1ccn(CNCOC2NCC(S)N2)c1 + [H] (hydrogen atom); 4.525
- C-H: C=Cc1[c]cn(CNCOC2NCC(S)N2)c1 + [H] (hydrogen atom); 5.152
- C-H: C=Cc1c[c]n(CNCOC2NCC(S)N2)c1 + [H] (hydrogen atom); 5.190
- C-H: C=Cc1ccn([CH]NCOC2NCC(S)N2)c1 + [H] (hydrogen atom); 4.193
- N-H: C=Cc1ccn(C[N]COC2NCC(S)N2)c1 + [H] (hydrogen atom); 4.435
- C-H: C=Cc1ccn(CN[CH]OC2NCC(S)N2)c1 + [H] (hydrogen atom); 4.286
- C-H: C=Cc1ccn(CNCO[C]2NCC(S)N2)c1 + [H] (hydrogen atom); 4.107
- N-H: C=Cc1ccn(CNCOC2[N]CC(S)N2)c1 + [H] (hydrogen atom); 4.159
- C-H: C=Cc1ccn(CNCOC2N[CH]C(S)N2)c1 + [H] (hydrogen atom); 4.154
- C-H: C=Cc1ccn(CNCOC2NC[C](S)N2)c1 + [H] (hydrogen atom); 3.877
- S-H: C=Cc1ccn(CNCOC2NCC([S])N2)c1 + [H] (hydrogen atom); 3.778
- N-H: C=Cc1ccn(CNCOC2[N]C(S)CN2)c1 + [H] (hydrogen atom); 4.303
- C-H: C=Cc1[c]n(CNCOC2NCC(S)N2)cc1 + [H] (hydrogen atom); 5.190

C=Cc1ccnc2nc[nH]c12:

- C-C: [CH]=C (vinyl radical) + [c]1ccnc2nc[nH]c12; 5.028
- C-H: [CH]=Cc1ccnc2nc[nH]c12 + [H] (hydrogen atom); 4.732
- C-H: C=[C]c1ccnc2nc[nH]c12 + [H] (hydrogen atom); 4.444
- C-H: C=Cc1[c]cnc2nc[nH]c12 + [H] (hydrogen atom); 4.946
- C-H: C=Cc1c[c]nc2nc[nH]c12 + [H] (hydrogen atom); 4.677
- C-H: C=Cc1ccnc2n[c][nH]c12 + [H] (hydrogen atom); 5.008
- N-H: C=Cc1ccnc2c1[N]C=N2 + [H] (hydrogen atom); 4.261